Enthalpies of isomers of C11H22N2OS (calculated, gas phase, 298.15 K, from a machine-learned potential, ±3 kJ/mol)

{"isomer": "CO[C@@H]1CS[C@]2(N(C)C)NCCCC[C@H]12", "relative_enthalpy_kj_per_mol": 82.3}
{"isomer": "CS[C@@H]1CCN[C@@H](NC[C@H]2CCOC2)C1", "relative_enthalpy_kj_per_mol": 56.8}
{"isomer": "C1CSCN[C@@H](CC[C@@H]2CCNCO2)C1", "relative_enthalpy_kj_per_mol": 46.3}
{"isomer": "O[C@@]1(S)CC[C@@H](CN[C@H]2CCCNC2)C1", "relative_enthalpy_kj_per_mol": 9.5}
{"isomer": "C[C@@]12CCCC[C@@H](CO)[C@@H]1CS[C@H](N)N2", "relative_enthalpy_kj_per_mol": 0.0}